**Conformers (calculated, gas phase, atoms numbered as in the SMILES, hydrogens last, machine-learned potential, ±0.4 kJ/mol)**

C[S@](=O)/C=C/C=C/C=C/CN

| conformer | shape | relative energy (kJ/mol) |
| --- | --- | --- |
| 1 | C1-S2-C4-C5 118°; C4-C5-C6-C7 179°; C6-C7-C8-C9 -180°; C8-C9-C10-N11 -124°; C9-C10-N11-H23 -177° | 0.0 |
| 2 | C1-S2-C4-C5 119°; C4-C5-C6-C7 179°; C6-C7-C8-C9 -180°; C8-C9-C10-N11 -117°; C9-C10-N11-H23 -63° | 0.1 |
| 3 | C1-S2-C4-C5 118°; C4-C5-C6-C7 179°; C6-C7-C8-C9 180°; C8-C9-C10-N11 -7°; C9-C10-N11-H23 -68° | 0.3 |
| 4 | C1-S2-C4-C5 -122°; C4-C5-C6-C7 -180°; C6-C7-C8-C9 -179°; C8-C9-C10-N11 7°; C9-C10-N11-H23 -172° | 5.9 |
| 5 | C1-S2-C4-C5 -121°; C4-C5-C6-C7 -179°; C6-C7-C8-C9 -180°; C8-C9-C10-N11 0°; C9-C10-N11-H23 59° | 6.1 |

C[S@](=O)/C=C/C=C/C=C\CN

| conformer | shape | relative energy (kJ/mol) |
| --- | --- | --- |
| 1 | C1-S2-C4-C5 119°; C4-C5-C6-C7 180°; C6-C7-C8-C9 180°; C8-C9-C10-N11 124°; C9-C10-N11-H23 -67° | 0.0 |
| 2 | C1-S2-C4-C5 -122°; C4-C5-C6-C7 -180°; C6-C7-C8-C9 177°; C8-C9-C10-N11 65°; C9-C10-N11-H23 54° | 10.3 |
| 3 | C1-S2-C4-C5 -121°; C4-C5-C6-C7 -179°; C6-C7-C8-C9 178°; C8-C9-C10-N11 30°; C9-C10-N11-H23 62° | 11.8 |
| 4 | C1-S2-C4-C5 -122°; C4-C5-C6-C7 -179°; C6-C7-C8-C9 179°; C8-C9-C10-N11 121°; C9-C10-N11-H23 59° | 12.0 |
| 5 | C1-S2-C4-C5 120°; C4-C5-C6-C7 180°; C6-C7-C8-C9 180°; C8-C9-C10-N11 1°; C9-C10-N11-H23 -60° | 12.6 |

C[S@](=O)/C=C/C=C/C=C/CO

| conformer | shape | relative energy (kJ/mol) |
| --- | --- | --- |
| 1 | C1-S2-C4-C5 118°; C4-C5-C6-C7 180°; C6-C7-C8-C9 -179°; C8-C9-C10-O11 7°; C9-C10-O11-H23 64° | 0.0 |
| 2 | C1-S2-C4-C5 118°; C4-C5-C6-C7 179°; C6-C7-C8-C9 -179°; C8-C9-C10-O11 1°; C9-C10-O11-H23 -176° | 1.0 |
| 3 | C1-S2-C4-C5 118°; C4-C5-C6-C7 179°; C6-C7-C8-C9 -180°; C8-C9-C10-O11 126°; C9-C10-O11-H23 170° | 3.6 |
| 4 | C1-S2-C4-C5 -122°; C4-C5-C6-C7 -179°; C6-C7-C8-C9 -179°; C8-C9-C10-O11 122°; C9-C10-O11-H23 -57° | 5.3 |
| 5 | C1-S2-C4-C5 -122°; C4-C5-C6-C7 -180°; C6-C7-C8-C9 -179°; C8-C9-C10-O11 6°; C9-C10-O11-H23 66° | 6.0 |

C[S@](=O)/C=C/C=C/C=C\N

| conformer | shape | relative energy (kJ/mol) |
| --- | --- | --- |
| 1 | C1-S2-C4-C5 117°; C4-C5-C6-C7 179°; C6-C7-C8-C9 -180°; C8-C9-N10-H20 21° | 0.0 |
| 2 | C1-S2-C4-C5 -123°; C4-C5-C6-C7 -180°; C6-C7-C8-C9 180°; C8-C9-N10-H20 -157° | 5.6 |
| 3 | C1-S2-C4-C5 118°; C4-C5-C6-C7 177°; C6-C7-C8-C9 -26°; C8-C9-N10-H20 -22° | 6.1 |
| 4 | C1-S2-C4-C5 -123°; C4-C5-C6-C7 -178°; C6-C7-C8-C9 25°; C8-C9-N10-H20 23° | 10.6 |
| 5 | C1-S2-C4-C5 119°; C4-C5-C6-C7 -24°; C6-C7-C8-C9 178°; C8-C9-N10-H20 -158° | 13.4 |

C[S@](=O)/C=C/C=C/C=C\Oc1ccccc1

| conformer | shape | relative energy (kJ/mol) |
| --- | --- | --- |
| 1 | C1-S2-C4-C5 117°; C4-C5-C6-C7 179°; C6-C7-C8-C9 179°; C8-C9-O10-C11 154°; C9-O10-C11-C12 -31° | 0.0 |
| 2 | C1-S2-C4-C5 119°; C4-C5-C6-C7 -180°; C6-C7-C8-C9 -178°; C8-C9-O10-C11 -156°; C9-O10-C11-C12 -153° | 0.0 |
| 3 | C1-S2-C4-C5 -120°; C4-C5-C6-C7 -178°; C6-C7-C8-C9 179°; C8-C9-O10-C11 155°; C9-O10-C11-C12 -32° | 5.4 |
| 4 | C1-S2-C4-C5 -119°; C4-C5-C6-C7 -178°; C6-C7-C8-C9 -180°; C8-C9-O10-C11 153°; C9-O10-C11-C12 -31° | 5.4 |

C[S@](=O)/C=C/C=C\C=C/Oc1ccccc1

| conformer | shape | relative energy (kJ/mol) |
| --- | --- | --- |
| 1 | C1-S2-C4-C5 118°; C4-C5-C6-C7 179°; C6-C7-C8-C9 -178°; C8-C9-O10-C11 -155°; C9-O10-C11-C12 -151° | 0.0 |
| 2 | C1-S2-C4-C5 118°; C4-C5-C6-C7 179°; C6-C7-C8-C9 179°; C8-C9-O10-C11 156°; C9-O10-C11-C12 -30° | 0.0 |
| 3 | C1-S2-C4-C5 -122°; C4-C5-C6-C7 -179°; C6-C7-C8-C9 178°; C8-C9-O10-C11 159°; C9-O10-C11-C12 151° | 7.3 |
| 4 | C1-S2-C4-C5 -120°; C4-C5-C6-C7 -178°; C6-C7-C8-C9 -179°; C8-C9-O10-C11 -156°; C9-O10-C11-C12 32° | 7.4 |